# Proton affinities (computed, gas phase, 298.15 K, ±0.02 eV)

## C#CCC(=O)NCC#N

ion formed	atom	proton affinity (eV)
C#CCC(=[OH+])NCC#N	O	8.687

## C#CCC(=O)NCC=C

ion formed	atom	proton affinity (eV)
C#CCC(=[OH+])NCC=C	O	9.225

## C#CCC(=O)NCCC

ion formed	atom	proton affinity (eV)
C#CCC(=[OH+])NCCC	O	9.262

## C#CCC(=O)NCCN

ion formed	atom	proton affinity (eV)
C#CCC(=O)NCC[NH3+]	N	10.033
C#CCC(=[OH+])NCCN	O	9.504

## C#CCC(=O)NCCl

ion formed	atom	proton affinity (eV)
C#CCC(=[OH+])NCCl	O	8.837

## C#CCC(=O)NCN

ion formed	atom	proton affinity (eV)
C#CCC(=O)NC[NH3+]	N	9.528
C#CCC(=[OH+])NCN	O	9.498